## Proton affinities, computed (isolated molecules, 298.15 K, from a machine-learned potential, ±2 kJ/mol)

### COc1ccc(C(O)CC2CCC2)cc1

ion formed: atom, proton affinity (kJ/mol)
- C[OH+]c1ccc(C(O)CC2CCC2)cc1: O, 795.8

### COc1ccc(C(O)CCO)cc1

- COc1ccc(C([OH2+])CCO)cc1: O, 887.1
- C[OH+]c1ccc(C(O)CCO)cc1: O, 802.2

### COc1ccc(CC(N)O)cc1

- COc1ccc(CC([NH3+])O)cc1: N, 923.2
- C[OH+]c1ccc(CC(N)O)cc1: O, 795.8